Calculated positions (Å), displacements from the relaxed shape (Å), forces (eV/Å, ±0.009) and work on the way back, half of force times distance (eV), distorted molecules. Atoms in the order of the SMILES, hydrogens last

# Br[C@@H]1C=C[C@@H](Cc2ccccc2)C=C1

atom x y z dx dy dz Fx Fy Fz work
Br1 3.66 -2.47 2.72 0.02 0.03 0.01 -0.08 0.06 0.21 0.00
C2 2.77 -2.14 0.98 -0.02 0.03 0.04 1.24 -1.78 -1.52 0.07
C3 3.33 -0.94 0.37 -0.02 -0.02 -0.01 1.33 1.10 -0.21 0.02
C4 2.64 0.17 0.12 0.04 0.02 0.01 -1.38 -0.33 0.26 0.03
C5 1.14 0.23 0.34 0.02 0.01 0.02 -0.09 -1.56 -0.78 0.02
C6 0.41 0.59 -0.99 0.00 -0.03 0.00 0.87 2.39 1.00 0.04
C7 -1.04 0.87 -0.77 0.02 0.00 0.04 -1.23 0.00 -0.41 0.02
C8 -2.02 -0.04 -1.17 -0.02 0.04 0.02 1.34 -2.33 -1.10 0.07
C9 -3.39 0.14 -1.04 -0.03 0.00 -0.06 1.20 0.41 0.60 0.04
C10 -3.75 1.31 -0.41 0.04 -0.01 -0.02 -3.60 0.02 0.36 0.08
C11 -2.84 2.24 0.03 0.02 -0.04 0.03 -0.16 0.83 0.02 0.02
C12 -1.50 2.05 -0.19 0.00 0.00 0.03 1.47 0.24 0.07 0.00
C13 0.57 -1.09 0.87 0.00 -0.02 0.01 0.54 0.98 -0.34 0.01
C14 1.32 -2.16 1.10 0.01 -0.02 -0.03 -0.30 1.44 0.29 0.02
H15 3.11 -3.05 0.40 0.00 -0.01 0.01 -0.27 0.92 0.68 0.00
H16 4.41 -0.91 0.16 -0.01 -0.01 -0.04 -0.47 -0.33 0.16 0.00
H17 3.07 1.06 -0.31 0.00 0.02 -0.01 0.31 0.01 -0.08 0.00
H18 0.90 0.97 1.08 0.00 -0.04 0.03 -0.13 0.80 0.36 0.01
H19 0.91 1.53 -1.37 0.01 0.01 0.00 -0.56 -0.82 0.31 0.01
H20 0.58 -0.14 -1.75 0.01 0.03 -0.02 0.08 -1.02 -0.56 0.01
H21 -1.65 -1.00 -1.63 0.02 0.00 0.03 -0.52 1.06 0.46 0.00
H22 -4.09 -0.63 -1.30 -0.01 -0.02 -0.01 -0.25 -0.08 -0.24 0.00
H23 -4.87 1.49 -0.24 -0.03 -0.01 -0.02 1.69 -0.11 -0.19 0.02
H24 -3.21 3.16 0.47 -0.03 -0.04 0.01 0.12 -0.05 0.05 0.00
H25 -0.77 2.81 0.06 0.01 0.01 -0.02 -0.32 -0.13 0.12 0.00
H26 -0.49 -1.10 1.06 0.01 0.01 0.04 -0.13 -0.11 -0.09 0.00
H27 0.88 -3.00 1.50 0.02 0.04 -0.02 -0.71 -1.63 0.58 0.05

Sum of the work: 0.52 eV. Energy above the relaxed shape: 0.53 eV

# C#C/C=C/[C@H]([SiH3])C=O

atom x y z dx dy dz Fx Fy Fz work
C1 3.15 -0.33 -2.32 -0.02 -0.04 0.07 2.42 -0.03 -1.88 0.09
C2 2.01 -0.40 -1.96 -0.04 -0.12 -0.03 -1.43 0.56 1.33 0.02
C3 0.70 -0.27 -1.37 -0.03 -0.01 0.04 0.73 -0.46 -4.44 0.10
C4 0.44 -0.43 -0.11 -0.01 -0.04 -0.01 1.08 -0.67 2.94 0.01
C5 -0.92 -0.37 0.37 0.01 -0.03 -0.09 -0.02 1.56 6.84 0.33
Si6 -1.49 1.49 0.92 -0.16 0.02 0.02 4.10 -0.07 -0.63 0.33
C7 -1.31 -1.18 1.66 -0.19 -0.01 -0.03 9.10 0.48 0.74 0.88
O8 -0.33 -1.52 2.43 -0.11 0.03 0.03 -2.47 0.86 -2.13 -0.12
H9 4.09 -0.29 -2.91 -0.06 0.01 -0.11 -1.23 -0.10 1.09 0.02
H10 -0.09 -0.21 -2.14 -0.02 -0.08 -0.02 0.23 0.27 0.67 0.02
H11 1.29 -0.63 0.57 0.04 -0.12 -0.05 -1.06 0.31 -0.28 0.03
H12 -1.66 -0.59 -0.21 0.02 0.03 0.07 -4.17 -1.45 -4.79 0.23
H13 -1.42 2.31 -0.33 -0.02 0.07 0.02 -0.40 -0.23 0.27 0.00
H14 -0.24 1.98 1.75 0.01 -0.01 -0.02 -1.36 -0.42 -0.60 0.00
H15 -2.67 1.66 1.67 -0.05 0.12 0.06 -1.26 -0.12 0.57 -0.04
H16 -2.15 -1.48 2.12 0.02 -0.08 0.18 -4.26 -0.48 0.31 0.00

Sum of the work: 1.91 eV. Energy above the relaxed shape: 1.99 eV

# CC(=O)OCOC(=N)CCO

atom x y z dx dy dz Fx Fy Fz work
C1 -0.51 -2.67 -2.11 -0.05 -0.06 -0.04 4.59 3.25 2.39 0.26
C2 -0.36 -1.77 -0.79 0.02 0.04 0.02 -5.18 -2.88 -2.32 0.13
O3 0.61 -1.56 -0.20 -0.02 -0.04 0.03 3.43 1.13 1.72 0.03
O4 -1.64 -1.41 -0.32 -0.03 0.05 0.06 1.36 -1.75 -3.47 0.17
C5 -1.63 -0.66 0.81 0.00 0.03 0.00 -2.09 -5.18 4.60 0.08
O6 -1.15 0.48 0.58 0.02 -0.12 0.09 1.45 6.66 -3.62 0.55
C7 -0.26 1.13 1.29 0.00 -0.03 -0.05 1.43 -0.21 5.01 0.12
N8 -0.12 0.72 2.55 -0.01 0.03 0.04 0.79 1.37 -2.11 0.03
C9 0.46 2.33 0.68 0.00 0.05 0.01 0.71 -3.64 -1.76 0.10
C10 1.41 1.83 -0.50 0.06 0.07 -0.04 -4.78 -7.88 2.21 0.46
O11 2.37 0.79 -0.06 0.03 -0.08 -0.07 2.14 7.24 -1.50 0.20
H12 -1.09 -3.48 -1.99 0.00 0.00 -0.07 -2.33 -2.98 0.93 0.03
H13 -0.96 -2.02 -2.78 -0.04 -0.02 0.07 -0.54 1.02 -1.82 0.06
H14 0.54 -2.99 -2.33 0.00 -0.09 0.05 -1.29 0.51 -0.21 0.03
H15 -1.00 -1.19 1.60 0.00 -0.06 0.02 -1.04 0.53 -0.50 0.02
H16 -2.72 -0.62 1.07 -0.05 0.03 -0.03 0.96 -0.01 0.30 0.03
H17 0.65 1.26 3.01 0.02 0.06 0.02 -0.88 -0.46 -0.62 0.03
H18 1.09 2.72 1.43 0.02 -0.08 0.03 0.38 0.94 0.88 0.02
H19 -0.26 2.97 0.24 0.01 -0.01 -0.02 -0.76 1.25 -0.25 0.01
H20 0.72 1.31 -1.33 -0.01 0.02 -0.10 1.33 1.29 1.78 0.08
H21 1.84 2.58 -0.91 -0.03 -0.02 0.00 3.51 4.83 -2.60 0.10
H22 1.94 0.05 0.10 0.01 0.05 0.01 -3.18 -5.02 0.95 0.14

Sum of the work: 2.68 eV. Energy above the relaxed shape: 2.67 eV

# N=C(CN)OCC(N)=O

atom x y z dx dy dz Fx Fy Fz work
N1 0.61 1.21 0.21 -0.05 0.09 -0.04 1.26 -6.44 -3.20 0.26
C2 0.01 0.06 0.53 0.03 -0.08 -0.15 -2.93 15.62 6.34 1.14
C3 -1.14 0.21 1.69 -0.08 0.04 -0.08 2.73 -2.92 -0.61 0.14
N4 -1.35 1.56 2.01 0.03 0.02 -0.13 -0.83 0.99 5.60 0.37
O5 0.08 -1.04 0.18 -0.03 0.07 -0.02 2.06 -11.52 -4.57 0.39
C6 1.18 -1.44 -0.66 -0.01 -0.07 0.04 -1.85 5.77 -3.55 0.26
C7 0.98 -1.01 -2.23 0.15 0.14 -0.07 -2.81 -6.06 0.62 0.66
N8 0.39 0.17 -2.47 -0.07 0.06 0.01 0.99 -5.94 -3.83 0.23
O9 0.93 -2.04 -2.99 0.04 0.03 -0.03 1.04 3.59 1.12 -0.06
H10 0.35 1.89 0.80 -0.05 -0.05 0.00 -1.46 2.55 2.45 0.03
H11 -1.91 -0.52 1.46 0.00 -0.09 0.03 -0.64 0.62 -0.34 0.03
H12 -0.63 -0.32 2.53 0.01 0.02 -0.11 -0.23 0.62 -0.16 -0.01
H13 -1.72 1.67 3.14 0.01 0.09 0.06 1.41 -0.53 -4.23 0.14
H14 -2.06 1.99 1.50 0.04 0.08 -0.03 -1.26 0.62 -1.09 -0.02
H15 1.37 -2.39 -0.63 -0.05 0.04 -0.05 0.27 -5.37 0.27 0.12
H16 2.02 -0.90 -0.46 -0.03 -0.14 -0.03 2.40 1.60 1.73 0.17
H17 0.48 0.74 -1.78 -0.07 -0.10 0.01 0.42 5.72 4.88 0.28
H18 0.21 0.28 -3.42 -0.05 -0.03 0.02 -0.57 1.08 -1.43 0.02

Sum of the work: 4.16 eV. Energy above the relaxed shape: 3.96 eV